# Calculated dissociation curves (gas phase, molecules kept rigid in the shapes that they have in contact, zero with the same shapes far apart, machine-learned potential, ±0.1 kcal/mol)

## C#CCC(C)=N and ClC(Cl)Cl, N···H

{"distance_angstrom": 1.73, "energy_kcal_per_mol": -3.0}
{"distance_angstrom": 1.93, "energy_kcal_per_mol": -5.9}
{"distance_angstrom": 2.13, "energy_kcal_per_mol": -6.5}
{"distance_angstrom": 2.33, "energy_kcal_per_mol": -6.2}
{"distance_angstrom": 2.53, "energy_kcal_per_mol": -5.4}
{"distance_angstrom": 2.83, "energy_kcal_per_mol": -4.2}
{"distance_angstrom": 3.13, "energy_kcal_per_mol": -3.2}
{"distance_angstrom": 3.63, "energy_kcal_per_mol": -2.0}
{"distance_angstrom": 4.13, "energy_kcal_per_mol": -1.2}
{"distance_angstrom": 5.13, "energy_kcal_per_mol": -0.6}
{"distance_angstrom": 6.13, "energy_kcal_per_mol": -0.3}
{"distance_angstrom": 8.13, "energy_kcal_per_mol": -0.1}

## c1cc[nH]c1 and C#N, N···C

{"distance_angstrom": 2.79, "energy_kcal_per_mol": -3.3}
{"distance_angstrom": 2.99, "energy_kcal_per_mol": -5.5}
{"distance_angstrom": 3.19, "energy_kcal_per_mol": -6.1}
{"distance_angstrom": 3.39, "energy_kcal_per_mol": -5.8}
{"distance_angstrom": 3.59, "energy_kcal_per_mol": -5.2}
{"distance_angstrom": 3.89, "energy_kcal_per_mol": -4.1}
{"distance_angstrom": 4.19, "energy_kcal_per_mol": -3.2}
{"distance_angstrom": 4.69, "energy_kcal_per_mol": -2.1}
{"distance_angstrom": 5.19, "energy_kcal_per_mol": -1.5}
{"distance_angstrom": 6.19, "energy_kcal_per_mol": -0.7}
{"distance_angstrom": 7.19, "energy_kcal_per_mol": -0.4}
{"distance_angstrom": 9.19, "energy_kcal_per_mol": -0.2}